Computed vibrations of C=CCC[C@H](C)OC(=O)CC(=O)OC, C10H16O4 (isolated molecules, harmonic):

Frequencies (harmonic, cm-1): 16, 34, 56, 64, 68, 94, 137, 147, 151, 167, 200, 211, 241, 267, 314, 363, 395, 406, 433, 449, 504, 589, 607, 662, 686, 784, 818, 852, 884, 928, 947, 956, 959, 975, 989, 1024, 1040, 1049, 1060, 1138, 1160, 1170, 1185, 1187, 1216, 1238, 1255, 1274, 1318, 1327, 1345, 1361, 1377, 1403, 1415, 1420, 1457, 1461, 1480, 1480, 1497, 1497, 1498, 1508, 1509, 1693, 1794, 1805, 3030, 3039, 3043, 3068, 3076, 3088, 3096, 3099, 3124, 3130, 3136, 3145, 3146, 3152, 3184, 3238
Zero-point energy: 662.7 kJ/mol
Entropy at 298.15 K (vibrations below 60 cm^-1 counted as 60): 536.7 J/(mol K)
Rotational constants (GHz): 0.902, 0.443, 0.356